Molecules relaxed and distorted, computed positions (Å). Atoms in the order of the SMILES, hydrogens last

# OCCc1ccno1

Relaxed:
atom x y z
O1 -1.365 -1.678 -1.339
C2 -1.226 -1.529 0.058
C3 -1.129 -0.067 0.492
C4 0.167 0.555 0.115
C5 1.170 1.135 0.819
C6 2.127 1.475 -0.173
N7 1.743 1.128 -1.372
O8 0.488 0.541 -1.196
H9 -0.615 -1.252 -1.764
H10 -0.358 -2.081 0.431
H11 -2.120 -1.970 0.495
H12 -1.230 0.001 1.575
H13 -1.952 0.487 0.039
H14 1.221 1.296 1.880
H15 3.081 1.960 -0.057

186.1 kcal/mol higher:
atom x y z
O1 -1.335 -1.833 -1.461
C2 -1.284 -1.636 0.252
C3 -1.175 -0.169 0.598
C4 0.277 0.653 0.188
C5 1.030 1.147 0.822
C6 2.111 1.217 -0.135
N7 1.805 1.139 -1.306
O8 0.470 0.566 -1.109
H9 -0.502 -1.250 -1.786
H10 -0.471 -1.944 0.481
H11 -2.179 -1.960 0.684
H12 -1.136 0.062 1.561
H13 -2.010 0.566 0.007
H14 1.354 1.275 1.851
H15 3.210 1.946 -0.248

# CC(=O)Cc1cccc(/C=C/[C@H]2CO2)c1

49.4 kcal/mol higher:
atom x y z
C1 -0.208 -0.890 3.911
C2 1.010 -0.700 2.984
O3 1.815 0.184 3.115
C4 1.243 -1.841 2.040
C5 0.311 -1.560 0.941
C6 -0.707 -2.689 0.554
C7 -1.503 -2.355 -0.524
C8 -1.411 -1.215 -1.305
C9 -0.506 -0.276 -0.918
C10 -0.504 0.955 -1.697
C11 0.172 2.075 -1.450
C12 0.117 3.312 -2.375
C13 0.876 3.312 -3.700
O14 -0.624 3.225 -3.487
C15 0.357 -0.436 0.107
H16 -0.371 0.015 4.433
H17 -1.064 -1.106 3.234
H18 0.024 -1.738 4.689
H19 1.024 -2.768 2.418
H20 2.274 -1.743 1.726
H21 -0.709 -3.552 1.104
H22 -2.216 -3.140 -0.727
H23 -2.173 -1.103 -2.098
H24 -1.209 0.969 -2.551
H25 0.822 2.141 -0.590
H26 0.130 4.219 -1.906
H27 1.167 2.425 -4.040
H28 1.086 4.191 -4.123
H29 1.055 0.257 0.351

Relaxed:
atom x y z
C1 -0.182 -0.863 3.905
C2 1.031 -0.739 3.023
O3 1.784 0.208 3.084
C4 1.243 -1.848 2.007
C5 0.289 -1.659 0.851
C6 -0.667 -2.625 0.536
C7 -1.548 -2.415 -0.518
C8 -1.486 -1.240 -1.255
C9 -0.542 -0.254 -0.951
C10 -0.526 0.979 -1.745
C11 0.182 2.081 -1.476
C12 0.147 3.283 -2.336
C13 0.736 3.283 -3.681
O14 -0.678 3.224 -3.495
C15 0.344 -0.486 0.103
H16 -0.329 0.052 4.469
H17 -1.063 -1.083 3.302
H18 -0.042 -1.698 4.593
H19 1.066 -2.818 2.474
H20 2.277 -1.798 1.669
H21 -0.714 -3.540 1.112
H22 -2.283 -3.168 -0.766
H23 -2.175 -1.076 -2.074
H24 -1.168 0.996 -2.619
H25 0.815 2.146 -0.600
H26 0.106 4.235 -1.817
H27 1.185 2.367 -4.042
H28 1.103 4.207 -4.108
H29 1.095 0.253 0.356